**Calculated bond dissociation enthalpy by substituent (gas phase, 298.15 K, ±0.6 kcal/mol)**

| substituent | molecule | product | bond dissociation enthalpy (kcal/mol) |
| --- | --- | --- | --- |
| H | CNC(=O)CP(=O)(O)O | [CH2]NC(=O)CP(=O)(O)O + [H] | 94.7 |
| trifluoromethyl | O=C(CP(=O)(O)O)NCC(F)(F)F | O=C(CP(=O)(O)O)N[CH]C(F)(F)F + [H] | 96.0 |
| methylthio | CSCNC(=O)CP(=O)(O)O | CS[CH]NC(=O)CP(=O)(O)O + [H] | 91.7 |
| dimethylamino | CN(C)CNC(=O)CP(=O)(O)O | CN(C)[CH]NC(=O)CP(=O)(O)O + [H] | 93.5 |
| chloro | O=C(CP(=O)(O)O)NCCl | O=C(CP(=O)(O)O)N[CH]Cl + [H] | 95.2 |
| methyl | CCNC(=O)CP(=O)(O)O | C[CH]NC(=O)CP(=O)(O)O + [H] | 93.7 |
| tert-butyl | CC(C)(C)CNC(=O)CP(=O)(O)O | CC(C)(C)[CH]NC(=O)CP(=O)(O)O + [H] | 96.1 |
| ethyl | CCCNC(=O)CP(=O)(O)O | CC[CH]NC(=O)CP(=O)(O)O + [H] | 94.4 |

| substituent | molecule | product | bond dissociation enthalpy (kcal/mol) |
| --- | --- | --- | --- |
| chloro | CC(=O)C(Cl)NC(=O)c1ccccc1 | CC(=O)C(Cl)NC(=O)c1c[c]ccc1 + [H] | 113.0 |
| nitro | CC(=O)C(NC(=O)c1ccccc1)[N+](=O)[O-] | CC(=O)C(NC(=O)c1c[c]ccc1)[N+](=O)[O-] + [H] | 113.1 |
| trifluoromethyl | CC(=O)C(NC(=O)c1ccccc1)C(F)(F)F | CC(=O)C(NC(=O)c1c[c]ccc1)C(F)(F)F + [H] | 113.0 |
| cyano | CC(=O)C(C#N)NC(=O)c1ccccc1 | CC(=O)C(C#N)NC(=O)c1c[c]ccc1 + [H] | 113.0 |
| carboxy | CC(=O)C(NC(=O)c1ccccc1)C(=O)O | CC(=O)C(NC(=O)c1c[c]ccc1)C(=O)O + [H] | 113.2 |
| formyl | CC(=O)C(C=O)NC(=O)c1ccccc1 | CC(=O)C(C=O)NC(=O)c1c[c]ccc1 + [H] | 113.0 |
| H | CC(=O)CNC(=O)c1ccccc1 | CC(=O)CNC(=O)c1c[c]ccc1 + [H] | 112.8 |
| methyl | CC(=O)C(C)NC(=O)c1ccccc1 | CC(=O)C(C)NC(=O)c1c[c]ccc1 + [H] | 112.7 |
| mercapto | CC(=O)C(S)NC(=O)c1ccccc1 | CC(=O)C(S)NC(=O)c1c[c]ccc1 + [H] | 111.2 |
| methylthio | CSC(NC(=O)c1ccccc1)C(C)=O | CSC(NC(=O)c1c[c]ccc1)C(C)=O + [H] | 112.9 |
| tert-butyl | CC(=O)C(NC(=O)c1ccccc1)C(C)(C)C | CC(=O)C(NC(=O)c1c[c]ccc1)C(C)(C)C + [H] | 112.9 |
| hydroxymethyl | CC(=O)C(CO)NC(=O)c1ccccc1 | CC(=O)C(CO)NC(=O)c1c[c]ccc1 + [H] | 113.2 |
| methylsulfonyl | CC(=O)C(NC(=O)c1ccccc1)S(C)(=O)=O | CC(=O)C(NC(=O)c1c[c]ccc1)S(C)(=O)=O + [H] | 113.0 |
| isopropyl | CC(=O)C(NC(=O)c1ccccc1)C(C)C | CC(=O)C(NC(=O)c1c[c]ccc1)C(C)C + [H] | 112.8 |
| acetoxy | CC(=O)OC(NC(=O)c1ccccc1)C(C)=O | CC(=O)OC(NC(=O)c1c[c]ccc1)C(C)=O + [H] | 113.1 |
| aminomethyl | CC(=O)C(CN)NC(=O)c1ccccc1 | CC(=O)C(CN)NC(=O)c1c[c]ccc1 + [H] | 112.7 |
| acetamido | CC(=O)NC(NC(=O)c1ccccc1)C(C)=O | CC(=O)NC(NC(=O)c1c[c]ccc1)C(C)=O + [H] | 112.9 |
| dimethylamino | CC(=O)C(NC(=O)c1ccccc1)N(C)C | CC(=O)C(NC(=O)c1c[c]ccc1)N(C)C + [H] | 112.9 |
| ethynyl | C#CC(NC(=O)c1ccccc1)C(C)=O | C#CC(NC(=O)c1c[c]ccc1)C(C)=O + [H] | 112.8 |
| ethyl | CCC(NC(=O)c1ccccc1)C(C)=O | CCC(NC(=O)c1c[c]ccc1)C(C)=O + [H] | 112.7 |
| cyclopropyl | CC(=O)C(NC(=O)c1ccccc1)C1CC1 | CC(=O)C(NC(=O)c1c[c]ccc1)C1CC1 + [H] | 112.7 |
| acetyl | CC(=O)C(NC(=O)c1ccccc1)C(C)=O | CC(=O)C(NC(=O)c1c[c]ccc1)C(C)=O + [H] | 112.9 |
| vinyl | C=CC(NC(=O)c1ccccc1)C(C)=O | C=CC(NC(=O)c1c[c]ccc1)C(C)=O + [H] | 111.6 |
| carbamoyl | CC(=O)C(NC(=O)c1ccccc1)C(N)=O | CC(=O)C(NC(=O)c1c[c]ccc1)C(N)=O + [H] | 112.9 |
| bromo | CC(=O)C(Br)NC(=O)c1ccccc1 | CC(=O)C(Br)NC(=O)c1c[c]ccc1 + [H] | 112.9 |
| hydroxy | CC(=O)C(O)NC(=O)c1ccccc1 | CC(=O)C(O)NC(=O)c1c[c]ccc1 + [H] | 112.9 |
| fluoro | CC(=O)C(F)NC(=O)c1ccccc1 | CC(=O)C(F)NC(=O)c1c[c]ccc1 + [H] | 113.0 |
| methoxycarbonyl | COC(=O)C(NC(=O)c1ccccc1)C(C)=O | COC(=O)C(NC(=O)c1c[c]ccc1)C(C)=O + [H] | 112.9 |
| methoxy | COC(NC(=O)c1ccccc1)C(C)=O | COC(NC(=O)c1c[c]ccc1)C(C)=O + [H] | 112.7 |
| amino | CC(=O)C(N)NC(=O)c1ccccc1 | CC(=O)C(N)NC(=O)c1c[c]ccc1 + [H] | 112.8 |

| substituent | molecule | product | bond dissociation enthalpy (kcal/mol) |
| --- | --- | --- | --- |
| acetamido | CC(=O)NCOC(=O)C(O)C(F)(F)F | CC(=O)NCOC(=O)[C](O)C(F)(F)F + [H] | 90.0 |
| ethyl | CCCOC(=O)C(O)C(F)(F)F | CCCOC(=O)[C](O)C(F)(F)F + [H] | 88.3 |
| methylthio | CSCOC(=O)C(O)C(F)(F)F | CSCOC(=O)[C](O)C(F)(F)F + [H] | 91.6 |
| cyano | N#CCOC(=O)C(O)C(F)(F)F | N#CCOC(=O)[C](O)C(F)(F)F + [H] | 90.0 |
| aminomethyl | NCCOC(=O)C(O)C(F)(F)F | NCCOC(=O)[C](O)C(F)(F)F + [H] | 88.0 |
| methoxycarbonyl | COC(=O)COC(=O)C(O)C(F)(F)F | COC(=O)COC(=O)[C](O)C(F)(F)F + [H] | 88.4 |
| chloro | O=C(OCCl)C(O)C(F)(F)F | O=C(OCCl)[C](O)C(F)(F)F + [H] | 87.8 |
| methoxy | COCOC(=O)C(O)C(F)(F)F | COCOC(=O)[C](O)C(F)(F)F + [H] | 90.5 |
| phenyl | O=C(OCc1ccccc1)C(O)C(F)(F)F | O=C(OCc1ccccc1)[C](O)C(F)(F)F + [H] | 90.6 |
| dimethylamino | CN(C)COC(=O)C(O)C(F)(F)F | CN(C)COC(=O)[C](O)C(F)(F)F + [H] | 88.2 |
| bromo | O=C(OCBr)C(O)C(F)(F)F | O=C(OCBr)[C](O)C(F)(F)F + [H] | 87.7 |
| methyl | CCOC(=O)C(O)C(F)(F)F | CCOC(=O)[C](O)C(F)(F)F + [H] | 88.2 |
| carboxy | O=C(O)COC(=O)C(O)C(F)(F)F | O=C(O)COC(=O)[C](O)C(F)(F)F + [H] | 88.3 |
| nitro | O=C(OC[N+](=O)[O-])C(O)C(F)(F)F | O=C(OC[N+](=O)[O-])[C](O)C(F)(F)F + [H] | 87.6 |
| hydroxy | O=C(OCO)C(O)C(F)(F)F | O=C(OCO)[C](O)C(F)(F)F + [H] | 89.9 |
| ethynyl | C#CCOC(=O)C(O)C(F)(F)F | C#CCOC(=O)[C](O)C(F)(F)F + [H] | 90.1 |
| benzyl | O=C(OCCc1ccccc1)C(O)C(F)(F)F | O=C(OCCc1ccccc1)[C](O)C(F)(F)F + [H] | 88.2 |
| acetyl | CC(=O)COC(=O)C(O)C(F)(F)F | CC(=O)COC(=O)[C](O)C(F)(F)F + [H] | 90.5 |
| hydroxymethyl | O=C(OCCO)C(O)C(F)(F)F | O=C(OCCO)[C](O)C(F)(F)F + [H] | 87.7 |
| acetoxy | CC(=O)OCOC(=O)C(O)C(F)(F)F | CC(=O)OCOC(=O)[C](O)C(F)(F)F + [H] | 90.5 |
| amino | NCOC(=O)C(O)C(F)(F)F | NCOC(=O)[C](O)C(F)(F)F + [H] | 88.2 |
| isopropyl | CC(C)COC(=O)C(O)C(F)(F)F | CC(C)COC(=O)[C](O)C(F)(F)F + [H] | 88.0 |
| vinyl | C=CCOC(=O)C(O)C(F)(F)F | C=CCOC(=O)[C](O)C(F)(F)F + [H] | 88.3 |
| trifluoromethyl | O=C(OCC(F)(F)F)C(O)C(F)(F)F | O=C(OCC(F)(F)F)[C](O)C(F)(F)F + [H] | 89.9 |
| formyl | O=CCOC(=O)C(O)C(F)(F)F | O=CCOC(=O)[C](O)C(F)(F)F + [H] | 88.3 |
| fluoro | O=C(OCF)C(O)C(F)(F)F | O=C(OCF)[C](O)C(F)(F)F + [H] | 87.7 |
| carbamoyl | NC(=O)COC(=O)C(O)C(F)(F)F | NC(=O)COC(=O)[C](O)C(F)(F)F + [H] | 87.9 |
| methylsulfonyl | CS(=O)(=O)COC(=O)C(O)C(F)(F)F | CS(=O)(=O)COC(=O)[C](O)C(F)(F)F + [H] | 87.0 |
| cyclopropyl | O=C(OCC1CC1)C(O)C(F)(F)F | O=C(OCC1CC1)[C](O)C(F)(F)F + [H] | 90.7 |
| H | COC(=O)C(O)C(F)(F)F | COC(=O)[C](O)C(F)(F)F + [H] | 88.2 |
| tert-butyl | CC(C)(C)COC(=O)C(O)C(F)(F)F | CC(C)(C)COC(=O)[C](O)C(F)(F)F + [H] | 88.0 |
| mercapto | O=C(OCS)C(O)C(F)(F)F | O=C(OCS)[C](O)C(F)(F)F + [H] | 88.0 |